Calculated positions (Å), relaxed molecules. Atoms in no particular order

{"atoms": ["H", "Cl", "C", "H", "S", "C", "C", "H", "H", "H", "O"],
 "positions": [[1.048, 0.191, 1.594], [-1.125, -0.505, 2.124], [0.231, -0.647, -0.872], [-1.184, 0.855, -0.387], [1.381, -1.705, -0.428], [-0.147, 0.617, -0.15], [0.064, 0.573, 1.345], [0.473, 1.414, -0.57], [-0.177, -1.574, -2.438], [-0.077, 1.558, 1.778], [-0.489, -0.775, -1.992]]}

Bonds of each atom but hydrogen, with their lengths:
Cl2: C7 1.784
C3: S5 1.624, C6 1.504, O11 1.338
S5: C3 1.624
C6: C3 1.504, H4 1.090, C7 1.510, H8 1.094
C7: H1 1.085, Cl2 1.784, C6 1.510, H10 1.085
O11: C3 1.338, H9 0.967

Double bond: C3=S5

SMILES: OC(=S)CCCl

Atoms in the order of the SMILES: O11, C3, S5, C6, C7, Cl2

{"atoms": ["H", "C", "C", "H", "C", "H", "C", "H", "H", "C", "O", "H", "S", "C", "H", "H", "C", "C", "H", "H", "O", "H", "H", "C"],
 "positions": [[1.248, 4.593, 2.629], [-0.192, -2.455, -1.269], [-0.034, -2.668, -2.615], [0.666, 5.58, 1.27], [-0.451, -4.838, -1.922], [-0.501, -1.877, 1.384], [0.085, 1.288, 0.737], [-0.611, -5.902, -1.911], [-0.495, 4.859, 2.408], [0.111, 2.413, 1.741], [0.393, 3.593, 1.03], [1.053, 1.202, 0.238], [-0.524, -3.943, -0.459], [-0.098, -1.178, -0.579], [0.879, 2.22, 2.499], [-0.093, -4.395, -4.001], [-0.183, -4.032, -2.989], [-0.274, -1.037, 0.742], [0.182, -1.869, -3.308], [0.128, -0.325, -1.204], [-0.204, 0.105, 1.461], [-0.856, 2.484, 2.25], [-0.684, 1.47, -0.017], [0.454, 4.711, 1.886]]}

Bonds of each atom but hydrogen, with their lengths:
C2: C3 1.372, S13 1.726, C14 1.455
C3: C2 1.372, C17 1.422, H19 1.079
C5: H8 1.076, S13 1.717, C17 1.364
C7: C10 1.508, H12 1.092, O21 1.417, H23 1.092
C10: C7 1.508, O11 1.406, H15 1.096, H22 1.095
O11: C10 1.406, C24 1.409
S13: C2 1.726, C5 1.717
C14: C2 1.455, C18 1.340, H20 1.081
C17: C3 1.422, C5 1.364, H16 1.079
C18: H6 1.081, C14 1.340, O21 1.351
O21: C7 1.417, C18 1.351
C24: H1 1.094, H4 1.086, H9 1.093, O11 1.409

Double bond: C14=C18
Aromatic bonds: C2:C3, C2:S13, C3:C17, C5:S13, C5:C17

C18=C14 E: O21 and C2 on opposite sides

SMILES: COCCO/C=C/c1cccs1

Atoms in the order of the SMILES: C24, O11, C10, C7, O21, C18, C14, C2, C3, C17, C5, S13

{"atoms": ["C", "H", "C", "H", "C", "H", "C", "O", "C", "H", "C", "H", "H", "C", "C", "H", "H", "H", "H"],
 "positions": [[-0.713, -1.089, -2.4], [1.02, 1.193, -1.045], [0.106, -1.453, -0.159], [0.783, -2.098, 1.68], [-0.03, 0.941, -1.196], [2.29, -0.209, 1.993], [0.716, -1.242, 1.019], [0.538, 0.427, 2.742], [1.293, 0.008, 1.613], [-2.125, 2.575, 1.425], [-1.519, 2.096, 0.696], [-0.319, 1.374, -2.154], [-0.861, -2.156, -2.493], [-0.837, 1.57, -0.148], [-0.213, -0.557, -1.274], [1.385, 0.817, 0.893], [-0.98, -0.472, -3.246], [-0.228, -2.469, -0.339], [-0.302, 0.744, 2.396]]}

Bonds of each atom but hydrogen, with their lengths:
C1: H13 1.081, C15 1.342, H17 1.081
C3: C7 1.343, C15 1.466, H18 1.085
C5: H2 1.090, H12 1.090, C14 1.465, C15 1.511
C7: C3 1.343, H4 1.084, C9 1.499
O8: C9 1.421, H19 0.962
C9: H6 1.089, C7 1.499, O8 1.421, H16 1.087
C11: H10 1.062, C14 1.206
C14: C5 1.465, C11 1.206
C15: C1 1.342, C3 1.466, C5 1.511

Double bonds: C1=C15, C3=C7
Triple bond: C11#C14

C3=C7 Z: C15 and C9 on the same side

SMILES: C#CCC(=C)/C=C\CO

Atoms in the order of the SMILES: C11, C14, C5, C15, C1, C3, C7, C9, O8

{"atoms": ["C", "H", "H", "C", "H", "H", "C", "N", "C", "H", "H", "H", "C", "H", "O", "H", "C", "Si", "H", "H", "H", "H", "C"],
 "positions": [[-0.138, 1.733, 0.591], [-0.437, 3.11, 2.367], [1.842, 0.858, 0.492], [-0.881, -2.729, -1.756], [1.274, -1.45, 1.321], [-1.154, 1.359, 0.738], [0.526, -0.791, 0.871], [-0.198, -2.538, -0.687], [0.915, 1.291, 2.415], [-1.653, -0.166, -2.628], [-0.055, 2.159, -0.404], [-0.409, -1.01, 1.395], [0.357, -1.231, -0.552], [-0.132, -1.401, -4.097], [0.682, -0.569, -1.514], [-2.406, -2.076, -3.856], [0.9, 0.665, 1.003], [-1.251, -1.483, -3.147], [0.189, 0.798, 3.063], [1.108, 3.278, 1.515], [1.867, 1.357, 2.935], [-1.272, -3.741, -1.867], [0.323, 2.579, 1.799]]}

Bonds of each atom but hydrogen, with their lengths:
C1: H6 1.093, H11 1.086, C17 1.545, C23 1.545
C4: N8 1.283, Si18 1.904, H22 1.091
C7: H5 1.094, H12 1.094, C13 1.499, C17 1.509
N8: C4 1.283, C13 1.426
C9: C17 1.545, H19 1.091, H21 1.087, C23 1.546
C13: C7 1.499, N8 1.426, O15 1.212
O15: C13 1.212
C17: C1 1.545, H3 1.089, C7 1.509, C9 1.545
Si18: C4 1.904, H10 1.472, H14 1.470, H16 1.479
C23: C1 1.545, H2 1.087, C9 1.546, H20 1.089

Double bonds: C4=N8, C13=O15

N8=C4 Z: C13 and Si18 on the same side

SMILES: O=C(CC1CCC1)/N=C\[SiH3]

Atoms in the order of the SMILES: O15, C13, C7, C17, C9, C23, C1, N8, C4, Si18